# Computed enthalpies of homolysis (gas phase, 298.15 K, from a machine-learned potential, ±0.6 kcal/mol)

## CCc1cc2ccc([N+](=O)[O-])cc2o1

bond	radicals formed	enthalpy of homolysis (kcal/mol)
C-N	CCc1cc2cc[c]cc2o1 + O=[N+][O-]	74.7
C-C	[CH3] + [CH2]c1cc2ccc([N+](=O)[O-])cc2o1	75.1
C-H	C[CH]c1cc2ccc([N+](=O)[O-])cc2o1 + [H]	84.1
C-H	[CH2]Cc1cc2ccc([N+](=O)[O-])cc2o1 + [H]	102.6
C-C	[CH2]C + O=[N+]([O-])c1ccc2c[c]oc2c1	113.4
C-H	CCc1cc2[c]cc([N+](=O)[O-])cc2o1 + [H]	114.1
C-H	CCc1cc2c[c]c([N+](=O)[O-])cc2o1 + [H]	115.8
C-H	CCc1cc2ccc([N+](=O)[O-])[c]c2o1 + [H]	117.8
C-H	CCc1[c]c2ccc([N+](=O)[O-])cc2o1 + [H]	120.5

## CC(=O)Nc1nccc(C=O)n1

bond	radicals formed	enthalpy of homolysis (kcal/mol)
C-C	[CH3] + O=[C]Nc1nccc(C=O)n1	88.6
C-C	CC(=O)Nc1n[c]ccn1 + [CH]=O	91.6
C-N	C[C]=O + [NH]c1nccc(C=O)n1	91.7
C-H	CC(=O)Nc1nccc([C]=O)n1 + [H]	93.5
C-H	[CH2]C(=O)Nc1nccc(C=O)n1 + [H]	98.0
N-H	CC(=O)[N]c1nccc(C=O)n1 + [H]	107.0
C-H	CC(=O)Nc1n[c]cc(C=O)n1 + [H]	107.5
C-N	CC([NH])=O + O=Cc1ccn[c]n1	112.9
C-H	CC(=O)Nc1nc[c]c(C=O)n1 + [H]	117.8